Enthalpies of homolysis of C=CCNS(=O)(=O)c1cccc([N+](=O)[O-])c1 (calculated, gas phase, 298.15 K, ±0.03 eV)

bond  radicals formed                                 enthalpy of homolysis (eV)
C-N   C=CCNS(=O)(=O)c1c[c]ccc1 + O=[N+][O-]           3.119
C-N   [CH2]C=C + [NH]S(=O)(=O)c1cccc([N+](=O)[O-])c1  3.279
N-S   C=CC[NH] + O=[N+]([O-])c1cccc([S](=O)=O)c1      3.292
C-H   C=C[CH]NS(=O)(=O)c1cccc([N+](=O)[O-])c1 + [H]   3.513
C-S   C=CCN[S](=O)=O + O=[N+]([O-])c1c[c]ccc1         3.639
C-C   [CH]=C + [CH2]NS(=O)(=O)c1cccc([N+](=O)[O-])c1  4.167
N-H   C=CC[N]S(=O)(=O)c1cccc([N+](=O)[O-])c1 + [H]    4.420
C-H   C=[C]CNS(=O)(=O)c1cccc([N+](=O)[O-])c1 + [H]    4.782
C-H   [CH]=CCNS(=O)(=O)c1cccc([N+](=O)[O-])c1 + [H]   4.838
C-H   C=CCNS(=O)(=O)c1c[c]cc([N+](=O)[O-])c1 + [H]    4.940
C-H   C=CCNS(=O)(=O)c1[c]ccc([N+](=O)[O-])c1 + [H]    4.990
C-H   C=CCNS(=O)(=O)c1cc[c]c([N+](=O)[O-])c1 + [H]    5.030
C-H   C=CCNS(=O)(=O)c1[c]c([N+](=O)[O-])ccc1 + [H]    5.059